Computed vibrations (gas phase, harmonic)

C=C[C@@H](OC/C=C\[S@@](C)=O)c1ccco1, C11H14O3S

Frequencies (harmonic, cm-1): 35, 46, 56, 76, 80, 98, 120, 153, 189, 211, 218, 234, 299, 325, 339, 359, 374, 449, 483, 554, 565, 608, 627, 688, 711, 726, 756, 772, 813, 829, 884, 896, 920, 949, 951, 953, 969, 973, 991, 1008, 1017, 1033, 1068, 1100, 1104, 1111, 1154, 1184, 1216, 1235, 1277, 1301, 1317, 1328, 1334, 1352, 1358, 1403, 1427, 1448, 1452, 1471, 1492, 1543, 1634, 1670, 1697, 2978, 3025, 3041, 3078, 3149, 3150, 3154, 3159, 3170, 3173, 3256, 3260, 3272, 3292
Zero-point energy: 605 kJ/mol
Entropy at 298.15 K (vibrations below 60 cm^-1 counted as 60): 528.7 J/(mol K)
Rotational constants (GHz): 0.967, 0.381, 0.311

C=C[C@@H](OC/C=C\[S@](C)=O)c1ccco1, C11H14O3S

Frequencies (harmonic, cm-1): 11, 34, 65, 72, 85, 90, 112, 145, 185, 216, 222, 240, 293, 299, 358, 367, 378, 455, 492, 544, 577, 613, 628, 696, 714, 738, 759, 773, 814, 851, 896, 898, 919, 948, 951, 954, 972, 976, 996, 1013, 1022, 1038, 1072, 1100, 1105, 1112, 1150, 1185, 1218, 1242, 1271, 1304, 1317, 1331, 1337, 1354, 1367, 1406, 1426, 1448, 1453, 1472, 1497, 1543, 1633, 1670, 1696, 2993, 3042, 3043, 3097, 3142, 3150, 3157, 3159, 3161, 3173, 3242, 3259, 3265, 3289
Zero-point energy: 606 kJ/mol
Entropy at 298.15 K (vibrations below 60 cm^-1 counted as 60): 530.0 J/(mol K)
Rotational constants (GHz): 0.804, 0.377, 0.289

C=C[C@@H](C[C@H](C=C)[C@@H]1CO1)c1ccc(N)cc1, C15H19NO

Frequencies (harmonic, cm-1): 23, 37, 47, 68, 82, 92, 107, 137, 175, 186, 229, 236, 269, 300, 316, 349, 372, 391, 415, 418, 429, 509, 536, 554, 595, 634, 651, 655, 683, 731, 774, 817, 830, 837, 853, 871, 913, 931, 934, 939, 951, 968, 971, 998, 1015, 1022, 1033, 1040, 1073, 1086, 1101, 1122, 1143, 1154, 1160, 1174, 1186, 1200, 1226, 1230, 1273, 1283, 1299, 1306, 1311, 1321, 1328, 1340, 1353, 1378, 1393, 1449, 1456, 1459, 1472, 1499, 1533, 1557, 1632, 1657, 1674, 1688, 1689, 3023, 3032, 3037, 3076, 3106, 3111, 3135, 3144, 3150, 3161, 3162, 3166, 3179, 3183, 3205, 3234, 3239, 3566, 3668
Zero-point energy: 806 kJ/mol
Entropy at 298.15 K (vibrations below 60 cm^-1 counted as 60): 554.4 J/(mol K)
Rotational constants (GHz): 0.572, 0.311, 0.270